Isomers of C11H21OP (computed, isolated molecules, 298.15 K, from a machine-learned potential, ±0.2 kcal/mol)

isomer	ΔH relative to the lowest isomer listed (kcal/mol)
C=C[C@H](OC/C=C/P(C)C)C(C)C	0.0
C=C[C@H](OC/C=C\P(C)C)C(C)C	1.4